Distorted molecules: computed positions (bohr), relaxed positions (bohr), forces (hartree/bohr, ±0.00018) and work on the way back, half of force times distance (hartree); atoms in the order of the SMILES, hydrogens last

O[C@@H](Cl)/C=C/Oc1ccccc1

atom	x (bohr)	y (bohr)	z (bohr)	x0 (bohr)	y0 (bohr)	z0 (bohr)	Fx (hartree/bohr)	Fy (hartree/bohr)	Fz (hartree/bohr)	work (hartree)
O1	3.429	-6.083	0.000	3.584	-5.889	0.072	0.0196	-0.0095	0.0159	0.0012
C2	2.727	-6.176	2.517	2.644	-5.936	2.508	-0.0456	0.0426	0.0262	0.0069
Cl3	5.340	-5.516	4.847	5.217	-5.596	4.791	-0.0097	-0.0165	-0.0184	0.0018
C4	0.888	-3.897	3.123	0.805	-3.861	2.902	0.0456	0.0053	-0.2100	0.0214
C5	0.167	-2.381	0.823	0.145	-2.300	1.047	-0.0373	-0.0343	0.2175	0.0234
O6	-1.618	-0.497	1.447	-1.669	-0.512	1.425	0.0368	-0.0198	-0.0355	-0.0004
C7	-1.440	1.500	-0.262	-1.591	1.593	-0.095	-0.1051	-0.0271	0.0800	0.0134
C8	0.540	2.715	-0.953	0.645	2.536	-1.100	0.1181	-0.0664	-0.0222	0.0138
C9	0.411	4.490	-2.724	0.560	4.708	-2.582	0.0856	0.1097	-0.0182	0.0170
C10	-1.652	5.952	-2.851	-1.714	5.938	-3.028	-0.0844	0.0249	-0.0554	0.0073
C11	-4.071	4.849	-1.916	-3.931	4.984	-1.979	0.0918	0.0118	-0.0002	0.0072
C12	-3.725	2.703	-0.459	-3.881	2.811	-0.516	-0.0187	0.0412	-0.0467	0.0050
H13	4.819	-7.275	-0.135	4.741	-7.274	-0.122	-0.0067	0.0054	-0.0064	0.0002
H14	1.686	-7.953	2.978	1.852	-7.771	3.000	0.0227	0.0079	0.0041	0.0026
H15	0.038	-3.801	4.770	0.001	-3.665	4.768	-0.0412	0.0098	0.0773	0.0014
H16	0.944	-2.240	-0.851	0.920	-2.421	-0.838	0.0403	-0.0045	-0.0817	-0.0006
H17	2.275	1.619	-0.807	2.425	1.620	-0.706	0.0078	0.0106	0.0084	0.0010
H18	2.335	5.634	-3.287	2.295	5.446	-3.367	-0.0466	-0.0402	0.0071	0.0044
H19	-1.568	7.671	-4.227	-1.763	7.628	-4.172	-0.0087	-0.0311	0.0321	0.0024
H20	-5.801	5.766	-2.158	-5.710	5.932	-2.310	-0.0232	0.0114	-0.0005	-0.0001
H21	-5.334	2.080	0.374	-5.581	2.031	0.302	-0.0411	-0.0313	0.0267	0.0049

Sum of the work: 0.1342 hartree. Energy above the relaxed shape: 0.1398 hartree

Cc1ccc(C[C@@H](O)C(N)=O)cc1

atom	x (bohr)	y (bohr)	z (bohr)	x0 (bohr)	y0 (bohr)	z0 (bohr)	Fx (hartree/bohr)	Fy (hartree/bohr)	Fz (hartree/bohr)	work (hartree)
C1	-2.549	-5.815	3.828	-2.619	-5.791	3.812	0.0168	-0.0070	-0.0091	-0.0006
C2	-1.309	-3.973	1.842	-1.460	-3.968	1.970	-0.0868	-0.0739	0.0703	0.0109
C3	-2.556	-3.518	-0.287	-2.594	-3.484	-0.353	0.0004	0.0290	-0.0784	0.0031
C4	-1.423	-1.860	-2.094	-1.479	-1.848	-2.087	-0.0555	-0.0429	0.0214	0.0014
C5	0.719	-0.693	-1.454	0.799	-0.640	-1.538	0.0681	0.0556	-0.0130	0.0047
C6	1.895	1.250	-3.245	1.932	1.224	-3.363	0.0197	-0.0081	-0.0282	0.0021
C7	1.117	3.954	-2.691	1.116	3.933	-2.759	0.0168	0.0230	-0.0477	0.0014
O8	-1.512	4.264	-2.696	-1.547	4.214	-2.717	-0.0285	-0.0429	0.0258	0.0013
C9	2.450	4.933	-0.388	2.363	4.845	-0.314	-0.0653	0.0142	0.0482	0.0040
N10	0.825	6.110	1.315	0.789	5.997	1.325	0.0179	-0.0201	-0.0444	0.0006
O11	4.592	4.573	0.157	4.617	4.549	0.054	0.0528	-0.0061	-0.0061	0.0010
C12	1.988	-1.046	0.821	1.937	-1.120	0.795	-0.0727	-0.0621	0.0112	0.0040
C13	0.768	-2.856	2.494	0.821	-2.761	2.513	0.1231	0.0861	-0.0015	0.0073
H14	-4.605	-5.838	3.704	-4.670	-5.818	3.643	0.0012	0.0003	-0.0062	0.0002
H15	-1.831	-7.776	3.348	-1.941	-7.707	3.470	-0.0095	0.0208	0.0133	0.0021
H16	-2.143	-5.300	5.844	-2.136	-5.293	5.749	0.0047	-0.0058	-0.0213	0.0010
H17	-4.256	-4.457	-0.812	-4.362	-4.403	-0.824	-0.0110	-0.0063	0.0019	0.0004
H18	-2.337	-1.624	-3.885	-2.378	-1.525	-3.898	-0.0007	0.0047	-0.0076	0.0003
H19	1.334	0.828	-5.247	1.327	0.787	-5.281	0.0031	0.0028	0.0176	-0.0004
H20	4.033	1.279	-3.233	3.985	1.161	-3.288	-0.0240	-0.0071	0.0041	0.0009
H21	1.841	5.278	-4.319	1.801	5.186	-4.246	-0.0108	-0.0263	0.0265	0.0024
H22	-2.267	2.614	-1.965	-2.239	2.710	-1.954	0.0201	0.0451	-0.0192	0.0023
H23	1.444	6.852	2.864	1.516	6.764	2.898	0.0168	0.0119	0.0298	0.0006
H24	-0.978	6.117	0.948	-1.014	6.300	0.829	-0.0275	0.0040	-0.0071	0.0013
H25	3.706	-0.185	1.117	3.699	-0.192	1.258	0.0331	0.0182	0.0133	0.0008
H26	1.716	-3.142	4.266	1.738	-3.112	4.307	-0.0024	-0.0071	0.0065	0.0000

Sum of the work: 0.0530 hartree. Energy above the relaxed shape: 0.0538 hartree

CN(C)CSCC1CCC1

atom	x (bohr)	y (bohr)	z (bohr)	x0 (bohr)	y0 (bohr)	z0 (bohr)	Fx (hartree/bohr)	Fy (hartree/bohr)	Fz (hartree/bohr)	work (hartree)
C1	-0.702	-1.955	-5.457	-1.042	-2.347	-5.479	-0.1200	-0.1031	-0.0644	0.0413
N2	-1.372	-0.940	-3.210	-1.682	-1.204	-3.068	-0.1201	-0.1167	0.0675	0.0388
C3	-4.518	-1.439	-2.685	-4.366	-1.478	-2.557	0.1264	-0.0793	0.0254	0.0128
C4	-1.079	1.442	-2.797	-0.979	1.440	-2.983	0.0775	0.0857	-0.1318	0.0160
S5	2.305	2.241	-2.686	2.395	1.969	-2.899	0.0104	0.0210	-0.0385	0.0017
C6	3.237	0.347	-0.227	3.241	0.211	-0.093	-0.1213	-0.0387	0.0610	0.0065
C7	2.389	1.658	2.608	2.548	1.448	2.386	0.0088	-0.0904	-0.0803	0.0191
C8	3.304	-0.038	4.745	3.264	0.021	4.837	-0.0368	-0.0085	0.0143	0.0011
C9	0.768	1.063	6.030	0.769	0.969	6.015	0.0356	-0.0716	0.1254	0.0024
C10	-0.501	1.106	3.766	-0.228	1.407	3.310	0.0083	0.1213	-0.1498	0.0535
H11	-1.428	-4.456	-5.412	-1.503	-4.353	-5.426	0.0170	0.0675	0.0038	0.0028
H12	1.165	-2.378	-5.455	0.971	-2.135	-5.831	0.0623	0.0082	-0.0289	0.0004
H13	-2.284	-1.496	-7.289	-2.085	-1.472	-7.053	0.0617	0.0026	0.0398	0.0109
H14	-5.504	-0.383	-3.885	-5.549	-0.517	-3.974	-0.0443	0.0263	-0.0653	0.0021
H15	-4.707	-0.650	-0.949	-4.807	-0.694	-0.704	-0.0083	0.0226	0.0565	0.0068
H16	-4.488	-3.570	-2.397	-4.858	-3.475	-2.556	-0.0161	0.0306	-0.0201	0.0060
H17	-1.544	2.372	-1.307	-1.846	2.289	-1.325	-0.0565	0.0389	0.1000	0.0060
H18	-1.700	2.450	-4.619	-1.629	2.491	-4.657	0.0042	0.0114	0.0235	-0.0001
H19	5.082	0.041	-0.223	5.288	-0.014	-0.223	0.0863	-0.0063	0.0001	0.0091
H20	2.314	-1.795	-0.414	2.383	-1.659	-0.239	0.0188	0.0554	0.0061	0.0049
H21	3.259	3.441	2.296	3.280	3.375	2.446	-0.0065	0.0237	0.0166	0.0004
H22	5.066	0.186	5.596	5.035	0.512	5.760	0.0295	0.0189	0.0170	0.0040
H23	3.348	-2.179	4.372	3.205	-2.015	4.524	-0.0182	0.0316	-0.0023	0.0037
H24	-0.313	-0.305	7.163	-0.273	-0.319	7.231	0.0136	0.0021	0.0219	0.0010
H25	1.089	2.783	7.224	1.046	2.752	7.002	-0.0048	-0.0119	-0.0233	0.0029
H26	-1.333	-0.302	2.610	-1.192	-0.268	2.590	-0.0012	-0.0320	0.0104	-0.0007
H27	-1.545	2.845	3.201	-1.391	3.067	2.967	-0.0061	-0.0093	0.0155	-0.0033

Sum of the work: 0.2504 hartree. Energy above the relaxed shape: 0.2737 hartree